## Conformers, calculated (isolated molecules, atoms numbered as in the SMILES, hydrogens last, machine-learned potential, ±0.1 kcal/mol)

### O=C[C@H](Br)/C=C/CC(=O)O

{"conformer": "1", "shape": "O1-C2-C3-Br4 120°; C2-C3-C5-C6 -132°; C5-C6-C7-C8 -130°; C6-C7-C8-O9 -13°; C7-C8-O10-H17 179°", "energy_above_the_lowest_kcal_per_mol": 0.00}
{"conformer": "2", "shape": "O1-C2-C3-Br4 121°; C2-C3-C5-C6 -131°; C5-C6-C7-C8 131°; C6-C7-C8-O9 14°; C7-C8-O10-H17 -179°", "energy_above_the_lowest_kcal_per_mol": 0.10}
{"conformer": "3", "shape": "O1-C2-C3-Br4 -116°; C2-C3-C5-C6 -126°; C5-C6-C7-C8 -129°; C6-C7-C8-O9 -12°; C7-C8-O10-H17 178°", "energy_above_the_lowest_kcal_per_mol": 0.37}
{"conformer": "4", "shape": "O1-C2-C3-Br4 120°; C2-C3-C5-C6 -133°; C5-C6-C7-C8 -119°; C6-C7-C8-O9 133°; C7-C8-O10-H17 -179°", "energy_above_the_lowest_kcal_per_mol": 0.76}

### O=C[C@H](Br)/C=C\CC(=O)O

{"conformer": "1", "shape": "O1-C2-C3-Br4 121°; C2-C3-C5-C6 -148°; C5-C6-C7-C8 82°; C6-C7-C8-O9 -92°; C7-C8-O10-H17 -177°", "energy_above_the_lowest_kcal_per_mol": 0.00}
{"conformer": "2", "shape": "O1-C2-C3-Br4 122°; C2-C3-C5-C6 -160°; C5-C6-C7-C8 146°; C6-C7-C8-O9 14°; C7-C8-O10-H17 -178°", "energy_above_the_lowest_kcal_per_mol": 0.79}
{"conformer": "3", "shape": "O1-C2-C3-Br4 122°; C2-C3-C5-C6 -156°; C5-C6-C7-C8 -153°; C6-C7-C8-O9 -9°; C7-C8-O10-H17 179°", "energy_above_the_lowest_kcal_per_mol": 0.81}
{"conformer": "4", "shape": "O1-C2-C3-Br4 -118°; C2-C3-C5-C6 -130°; C5-C6-C7-C8 143°; C6-C7-C8-O9 16°; C7-C8-O10-H17 -178°", "energy_above_the_lowest_kcal_per_mol": 0.85}